Reaction enthalpies from bond strengths, calculated (isolated molecules, 298.15 K, bond dissociation enthalpies in kcal/mol, machine-learned potential, ±0.5 kcal/mol)

OCc1cnn[nH]1 + ClCl -> Cl + OC(Cl)c1cnn[nH]1
Broken: H-C in OCc1cnn[nH]1 84.5, Cl-Cl in ClCl 57.8
Formed: H-Cl in Cl 103.0, C-Cl in OC(Cl)c1cnn[nH]1 70.5
ΔH = 142.3 - 173.5 = -31.2 kcal/mol